Calculated reaction enthalpies from bond strengths (isolated molecules, 298.15 K, bond dissociation enthalpies in kJ/mol, ±3 kJ/mol):

CS(=O)(=O)CC(=O)OCC#N + hydrogen chloride, Cl → CS(=O)(=O)CC(=O)OC(Cl)C#N + hydrogen, [H][H]
Broken: C-H in CS(=O)(=O)CC(=O)OCC#N 384.6, Cl-H in hydrogen chloride, Cl 431.1
Formed: C-Cl in CS(=O)(=O)CC(=O)OC(Cl)C#N 287.0, H-H in hydrogen, [H][H] 435.4
ΔH = 815.7 - 722.4 = 93.3 kJ/mol

CC(=O)Nc1nccc(C(F)(F)F)n1 + methane, C → Cc1nccc(C(F)(F)F)n1 + acetamide, CC(N)=O
Broken: C-N in CC(=O)Nc1nccc(C(F)(F)F)n1 474.3, C-H in methane, C 438.0
Formed: C-C in Cc1nccc(C(F)(F)F)n1 435.5, N-H in acetamide, CC(N)=O 466.9
ΔH = 912.3 - 902.4 = 9.9 kJ/mol

CC(=O)NCOc1cccc([N+](=O)[O-])c1 + hydrogen, [H][H] → methane, C + O=CNCOc1cccc([N+](=O)[O-])c1
Broken: C-C in CC(=O)NCOc1cccc([N+](=O)[O-])c1 376.2, H-H in hydrogen, [H][H] 435.4
Formed: C-H in methane, C 438.0, C-H in O=CNCOc1cccc([N+](=O)[O-])c1 398.3
ΔH = 811.6 - 836.3 = -24.7 kJ/mol